## Computed acidities (isolated molecules, 298.15 K, from a machine-learned potential, ±2 kJ/mol)

### Cc1c[nH]c2cc(CO)ccc12

| ion formed | atom | deprotonation enthalpy (kJ/mol) |
| --- | --- | --- |
| Cc1c[n-]c2cc(CO)ccc12 | N | 1448.8 |
| Cc1c[nH]c2cc(C[O-])ccc12 | O | 1547.7 |

### Cc1c[nH]c2cc(Cl)ccc12

| ion formed | atom | deprotonation enthalpy (kJ/mol) |
| --- | --- | --- |
| Cc1c[n-]c2cc(Cl)ccc12 | N | 1443.4 |

### Cc1c[nH]c2cc(F)ccc12

| ion formed | atom | deprotonation enthalpy (kJ/mol) |
| --- | --- | --- |
| Cc1c[n-]c2cc(F)ccc12 | N | 1453.1 |

### Cc1c[nH]c2cc(N(C)C)ccc12

| ion formed | atom | deprotonation enthalpy (kJ/mol) |
| --- | --- | --- |
| Cc1c[n-]c2cc(N(C)C)ccc12 | N | 1469.5 |

### Cc1c[nH]c2cc(N)ccc12

| ion formed | atom | deprotonation enthalpy (kJ/mol) |
| --- | --- | --- |
| Cc1c[n-]c2cc(N)ccc12 | N | 1477.0 |
| Cc1c[nH]c2cc([NH-])ccc12 | N | 1542.7 |

### Cc1c[nH]c2cc(O)ccc12

| ion formed | atom | deprotonation enthalpy (kJ/mol) |
| --- | --- | --- |
| Cc1c[n-]c2cc(O)ccc12 | N | 1466.9 |
| Cc1c[nH]c2cc([O-])ccc12 | O | 1468.5 |